## Reaction thermochemistry, computed (isolated molecules, 298.15 K, from a machine-learned potential, ±0.9 kcal/mol)

reaction: reaction enthalpy (kcal/mol), Gibbs energy of reaction (kcal/mol)
CS(=O)(=O)Cc1ccc(C(F)(F)F)cc1 + ClCl (chlorine) = O=S(=O)(CCl)Cc1ccc(C(F)(F)F)cc1 + Cl (hydrogen chloride): -23.6, -22.6
CS(=O)(=O)Cc1ccc(C(F)(F)F)cc1 + ClCl (chlorine) = CS(=O)(=O)C(Cl)c1ccc(C(F)(F)F)cc1 + Cl (hydrogen chloride): -23.9, -23.3
CS(=O)(=O)Cc1ccc(C(F)(F)F)cc1 + C (methane) = CS(C)(=O)=O (dimethyl sulfone) + Cc1ccc(C(F)(F)F)cc1: 2.6, -0.3
CS(=O)(=O)Cc1ccc(C(F)(F)F)cc1 + O[N+](=O)[O-] (nitric acid) = CS(=O)(=O)Cc1ccc(C(F)(F)F)c([N+](=O)[O-])c1 + O (water): -21.4, -19.6